Reaction enthalpies from bond strengths (calculated, isolated molecules, 298.15 K, bond dissociation enthalpies in kJ/mol, ±2 kJ/mol)

O=C(O)CCC(CO)c1ccccc1 + [H][H] → O=C(O)CCCc1ccccc1 + CO
Broken: C-C in O=C(O)CCC(CO)c1ccccc1 315, H-H in [H][H] 435
Formed: C-H in O=C(O)CCCc1ccccc1 371, C-H in CO 402
ΔH = 750 - 773 = -23 kJ/mol

CC(C)(C)c1cc(N)ccn1 + Br → Nc1ccnc(Br)c1 + CC(C)C
Broken: C-C in CC(C)(C)c1cc(N)ccn1 401, Br-H in Br 365
Formed: C-Br in Nc1ccnc(Br)c1 326, C-H in CC(C)C 405
ΔH = 766 - 731 = 35 kJ/mol

CCc1cccc(NCC(=O)OC)c1 + O → COC(=O)CNc1cccc(O)c1 + CC
Broken: C-C in CCc1cccc(NCC(=O)OC)c1 426, O-H in O 496
Formed: C-O in COC(=O)CNc1cccc(O)c1 467, C-H in CC 423
ΔH = 922 - 890 = 32 kJ/mol